Calculated bonds broken and formed (gas phase, 298.15 K, bond dissociation enthalpies in kcal/mol, ±0.6 kcal/mol):

COC(=O)c1ccnc([N+](=O)[O-])c1 + O → CO + O=C(O)c1ccnc([N+](=O)[O-])c1: ΔH 5.7 kcal/mol
  broken: C-O in COC(=O)c1ccnc([N+](=O)[O-])c1 90.5, O-H in O 118.6
  formed: C-O in CO 91.8, O-H in O=C(O)c1ccnc([N+](=O)[O-])c1 111.6

CC(C)(C)C1COOC1 + ClCl → Cl + CC(C)(CCl)C1COOC1: ΔH -28.3 kcal/mol
  broken: H-C in CC(C)(C)C1COOC1 101.9, Cl-Cl in ClCl 57.8
  formed: H-Cl in Cl 103.0, C-Cl in CC(C)(CCl)C1COOC1 85.0